**Conformers, calculated (isolated molecules, atoms numbered as in the SMILES, hydrogens last, from a machine-learned potential, ±0.1 kcal/mol)**

**CC#C[C@H]1CC[C@H](C2CCC2)C1=O**

conformer,shape,energy above the lowest (kcal/mol)
1,C6-C7-C8-C9 172°,0.00
2,C6-C7-C8-C9 51°,0.19
3,C6-C7-C8-C9 -73°,0.35
4,C6-C7-C8-C9 71°,0.43
5,C6-C7-C8-C9 -179°,1.02

**C=CCN[C@H](NO)[C@@](c1ncc[nH]1)(c1cnsc1C(N)=O)[N+](=O)[O-]**

conformer,shape,energy above the lowest (kcal/mol)
1,C1-C2-C3-N4 8°; C2-C3-N4-C5 -170°; C3-N4-C5-N6 -66°; N4-C5-N6-O7 122°; C5-N6-O7-H33 75°; hydrogen bond N4-H···O23 2.19 Å; hydrogen bond O7-H···N10 1.92 Å; hydrogen bond N13-H···O21 1.87 Å,0.00
2,C1-C2-C3-N4 113°; C2-C3-N4-C5 116°; C3-N4-C5-N6 -88°; N4-C5-N6-O7 68°; C5-N6-O7-H33 -131°; hydrogen bond N6-H···N10 2.22 Å; hydrogen bond N13-H···O21 1.88 Å,1.08
3,C1-C2-C3-N4 -4°; C2-C3-N4-C5 179°; C3-N4-C5-N6 -65°; N4-C5-N6-O7 -70°; C5-N6-O7-H33 108°; hydrogen bond N4-H···N10 2.07 Å; hydrogen bond N13-H···O21 1.82 Å,1.25
4,C1-C2-C3-N4 119°; C2-C3-N4-C5 -69°; C3-N4-C5-N6 -79°; N4-C5-N6-O7 77°; C5-N6-O7-H33 91°; hydrogen bond O7-H···O21 2.12 Å; hydrogen bond N13-H···O23 2.11 Å,2.14
5,C1-C2-C3-N4 -121°; C2-C3-N4-C5 178°; C3-N4-C5-N6 -89°; N4-C5-N6-O7 -51°; C5-N6-O7-H33 128°; hydrogen bond N4-H···O7 2.18 Å; hydrogen bond N6-H···O21 2.20 Å,4.09

**C1CCC[C@H]2SCN[C@@H]2CC1**

conformer,shape,energy above the lowest (kcal/mol)
1,differs in other angles,0.00
2,differs in other angles,0.31
3,differs in other angles,1.76
4,differs in other angles,2.59
5,differs in other angles,3.29